**Reaction enthalpies from bond strengths, computed (gas phase, 298.15 K, bond dissociation enthalpies in kJ/mol, ±2 kJ/mol)**

CC(=O)Nc1c[nH]c(C(C)=O)n1 + hydrogen fluoride (F) → fluoromethane (CF) + CC(=O)Nc1c[nH]c(C=O)n1
Broken: C-C in CC(=O)Nc1c[nH]c(C(C)=O)n1 377.0, F-H in hydrogen fluoride (F) 570.3
Formed: C-F in fluoromethane (CF) 461.5, C-H in CC(=O)Nc1c[nH]c(C=O)n1 393.3
ΔH = 947.3 - 854.8 = 92.5 kJ/mol

CC(=O)Nc1c[nH]c(C2CC2)n1 + hydrogen chloride (Cl) → chloromethane (CCl) + O=CNc1c[nH]c(C2CC2)n1
Broken: C-C in CC(=O)Nc1c[nH]c(C2CC2)n1 372.8, Cl-H in hydrogen chloride (Cl) 431.1
Formed: C-Cl in chloromethane (CCl) 349.7, C-H in O=CNc1c[nH]c(C2CC2)n1 397.6
ΔH = 803.9 - 747.3 = 56.6 kJ/mol